## Reaction energies, calculated (gas phase, 298.15 K, ±0.03 eV)

reaction: heat of reaction (eV) | Gibbs energy of reaction (eV)
CSN1CC(N)CC1=O + chlorine (ClCl) ⇌ CSN1CC(N)C(Cl)C1=O + hydrogen chloride (Cl): -1.221 | -1.186
CC(C)(C)C1CCCC1C=O + methylamine (CN) ⇌ CN=CC1CCCC1C(C)(C)C + water (O): -0.201 | -0.125
COCNS(=O)(=O)CC#N + chlorine (ClCl) ⇌ COCNS(=O)(=O)C(Cl)C#N + hydrogen chloride (Cl): -0.807 | -0.780